# Computed enthalpies of isomers (isolated molecules, 298.15 K)

## C13H25NOS (±1.1 kJ/mol)

| isomer | ΔH relative to the lowest isomer listed (kJ/mol) |
| --- | --- |
| COCC(C)(C)[C@H]1CC[C@H]2S[C@H](N)C[C@H]2C1 | 0 |
| COCC(C)(C)[C@H]1CC[C@H]2S[C@@H](N)C[C@H]2C1 | 3 |
| COCC(C)(C)[C@H]1CC[C@H]2S[C@H](N)C[C@@H]2C1 | 18 |
| COCC(C)(C)[C@H]1CC[C@H]2S[C@@H](N)C[C@@H]2C1 | 19 |

## C5H8F3NOS (±2 kJ/mol)

| isomer | ΔH relative to the lowest isomer listed (kJ/mol) |
| --- | --- |
| C/N=C(\C[S@](C)=O)C(F)(F)F | 194 |
| CSCC(=O)NCC(F)(F)F | 0 |
| NCCC(=S)OCC(F)(F)F | 100 |
| CSCNC(=O)CC(F)(F)F | 6 |
| NCCSC(=O)CC(F)(F)F | 40 |
| CN(CS)C(=O)CC(F)(F)F | 32 |

## C7H9NO3 (±0.9 kJ/mol)

| isomer | ΔH relative to the lowest isomer listed (kJ/mol) |
| --- | --- |
| CC(=O)N/C=C/C(=O)CC=O | 22 |
| CC(=O)N/C=C\C(=O)CC=O | 0 |

## C12H18F3NO3S (±4 kJ/mol)

| isomer | ΔH relative to the lowest isomer listed (kJ/mol) |
| --- | --- |
| C=CCC(=O)[C@]1(N(C)CCS)O[C@]1(CCO)C(F)(F)F | 283 |
| C[C@]12CCOC[C@H]1CC[C@](S)(OC(F)(F)F)[C@H]2C(N)=O | 0 |

## C4H11NO3S2 (±0.8 kJ/mol)

| isomer | ΔH relative to the lowest isomer listed (kJ/mol) |
| --- | --- |
| C[S@](=O)C[C@H](N)S(C)(=O)=O | 0 |
| C[S@](=O)C[C@@H](N)S(C)(=O)=O | 0 |

## C17H27NO4 (±1.3 kJ/mol)

| isomer | ΔH relative to the lowest isomer listed (kJ/mol) |
| --- | --- |
| COC(=O)[C@H]1CC[C@@H](C(=O)O[C@H]2CCCCC[C@H]3NC[C@@H]32)C1 | 0 |
| COC(=O)[C@H]1CC[C@H](C(=O)O[C@@H]2CCCCC[C@@H]3NC[C@@H]23)C1 | 11 |
| COC(=O)[C@H]1CC[C@H](C(=O)O[C@H]2CCCCC[C@@H]3NC[C@@H]32)C1 | 2 |
| COC(=O)[C@H]1CC[C@H](C(=O)O[C@H]2CCCCC[C@H]3NC[C@H]32)C1 | 13 |